Effects of one substituent, calculated (gas phase, 298.15 K, ±0.5 kcal/mol)

Bond dissociation enthalpy:

substituent	molecule	product	bond dissociation enthalpy (kcal/mol)
aminomethyl	C=CCC(=O)Nc1cccc(CN)c1	C=CCC(=O)Nc1cc[c]c(CN)c1 + [H]	113.2
acetamido	C=CCC(=O)Nc1cccc(NC(C)=O)c1	C=CCC(=O)Nc1cc[c]c(NC(C)=O)c1 + [H]	113.8
amino	C=CCC(=O)Nc1cccc(N)c1	C=CCC(=O)Nc1cc[c]c(N)c1 + [H]	113.9
hydroxy	C=CCC(=O)Nc1cccc(O)c1	C=CCC(=O)Nc1cc[c]c(O)c1 + [H]	114.8
nitro	C=CCC(=O)Nc1cccc([N+](=O)[O-])c1	C=CCC(=O)Nc1cc[c]c([N+](=O)[O-])c1 + [H]	116.2

substituent	molecule	product	bond dissociation enthalpy (kcal/mol)
tert-butyl	CN(C)c1ccc(C(C)(C)C)s1	CN(C)c1c[c]c(C(C)(C)C)s1 + [H]	114.1
benzyl	CN(C)c1ccc(Cc2ccccc2)s1	CN(C)c1c[c]c(Cc2ccccc2)s1 + [H]	114.7
H	2-dimethylaminothiophene (CN(C)c1cccs1)	CN(C)c1c[c]cs1 + [H]	114.8
carboxy	CN(C)c1ccc(C(=O)O)s1	CN(C)c1c[c]c(C(=O)O)s1 + [H]	116.1
cyano	CN(C)c1ccc(C#N)s1	CN(C)c1c[c]c(C#N)s1 + [H]	116.3

Proton affinity:

substituent	molecule	product	proton affinity (kcal/mol)
hydroxy	CSC1CCN(O)C1	CSC1CC[NH+](O)C1	219.4
methoxy	CON1CCC(SC)C1	CO[NH+]1CCC(SC)C1	223.9
H	CSC1CCNC1	CSC1CC[NH2+]C1	229.3
dimethylamino	CSC1CCN(N(C)C)C1	CSC1CC[NH+](N(C)C)C1	232.8
ethyl	CCN1CCC(SC)C1	CC[NH+]1CCC(SC)C1	234.9